Heats of reaction, calculated (gas phase, 298.15 K, from a machine-learned potential, ±2 kJ/mol):

| reaction | type | ΔH (kJ/mol) | ΔG (kJ/mol) |
| --- | --- | --- | --- |
| OC1CC(S)CO1 = SC1C=COC1 + O | loss of water | 60.7 | 14.2 |
| OC1CC(S)CO1 + ClCl = OC1OCC(S)C1Cl + Cl | chlorination of a saturated carbon | -121.8 | -117.7 |
| OC1CC(S)CO1 + ClCl = OC1CC(S)(Cl)CO1 + Cl | chlorination of a saturated carbon | -118.4 | -114.3 |
| OC1CC(S)CO1 = O=C1CC(S)CO1 + [H][H] | loss of hydrogen from the alcohol | 19.0 | -16.1 |
| OC1COC(F)C1 = FC1C=CCO1 + O | loss of water | 49.5 | 1.3 |
| OC1COC(F)C1 + ClCl = OC1CC(F)OC1Cl + Cl | chlorination of a saturated carbon | -133.9 | -131.1 |
| OC1COC(F)C1 = O=C1COC(F)C1 + [H][H] | loss of hydrogen from the alcohol | 69.3 | 31.4 |
| OC1COC(F)C1 = FC1CC=CO1 + O | loss of water | 39.2 | -8.7 |